## Calculated heats of reaction (gas phase, 298.15 K, ±0.03 eV)

| reaction | heat of reaction (eV) | Gibbs energy of reaction (eV) |
| --- | --- | --- |
| N=CC=Cc1ccc([N+](=O)[O-])cc1 + O → N=CC(O)Cc1ccc([N+](=O)[O-])cc1 | -0.314 | 0.203 |
| N=CC=Cc1ccc([N+](=O)[O-])cc1 + [H][H] → N=CCCc1ccc([N+](=O)[O-])cc1 | -1.034 | -0.647 |
| N=CC=Cc1ccc([N+](=O)[O-])cc1 + [H][H] → NCC=Cc1ccc([N+](=O)[O-])cc1 | -0.833 | -0.473 |
| N=CC=Cc1ccc([N+](=O)[O-])cc1 + BrBr → N=CC(Br)C(Br)c1ccc([N+](=O)[O-])cc1 | -0.874 | -0.361 |
| COC(=O)c1c[nH]c2cc(CO)ccc12 + O → CO + O=C(O)c1c[nH]c2cc(CO)ccc12 | 0.200 | 0.146 |
| COC(=O)c1c[nH]c2cc(CO)ccc12 + O[N+](=O)[O-] → COC(=O)c1c[nH]c2cc(CO)c([N+](=O)[O-])cc12 + O | -1.324 | -1.219 |
| COC(=O)c1c[nH]c2cc(CO)ccc12 + C → COC=O + Cc1c[nH]c2cc(CO)ccc12 | 0.523 | 0.405 |
| COC(=O)c1c[nH]c2cc(CO)ccc12 → COC(=O)c1c[nH]c2cc(C=O)ccc12 + [H][H] | 0.542 | 0.186 |
| O=[N+]([O-])C=C[N+](=O)[O-] + [H][H] → O=[N+]([O-])CC[N+](=O)[O-] | -1.613 | -1.232 |
| O=[N+]([O-])C=C[N+](=O)[O-] + BrBr → O=[N+]([O-])C(Br)C(Br)[N+](=O)[O-] | -0.915 | -0.437 |
| O=[N+]([O-])C=C[N+](=O)[O-] + Cl → O=[N+]([O-])CC(Cl)[N+](=O)[O-] | -0.677 | -0.224 |
| O=[N+]([O-])C=C[N+](=O)[O-] + Br → O=[N+]([O-])CC(Br)[N+](=O)[O-] | -0.768 | -0.313 |
| O=C(NCc1ccccc1)NCC(F)(F)F + C → CC(F)(F)F + CNC(=O)NCc1ccccc1 | 0.059 | -0.046 |
| O=C(NCc1ccccc1)NCC(F)(F)F + O → NCc1ccccc1 + O=C(O)NCC(F)(F)F | 0.198 | 0.077 |
| O=C(NCc1ccccc1)NCC(F)(F)F + ClCl → O=C(NCC(F)(F)F)NC(Cl)c1ccccc1 + Cl | -1.303 | -1.283 |
| O=C(NCc1ccccc1)NCC(F)(F)F + O → NCC(F)(F)F + O=C(O)NCc1ccccc1 | 0.059 | -0.034 |